Calculated conformers (isolated molecules, atoms numbered as in the SMILES, hydrogens last, machine-learned potential, ±0.1 kcal/mol)

**CC(=O)Cc1cccc(P(C)(C)=O)c1**

conformer: shape, ΔE (kcal/mol)
1: C1-C2-C4-C5 -81°; C2-C4-C5-C6 -74°; C8-C9-P10-C11 -57°, 0.00
2: C1-C2-C4-C5 -80°; C2-C4-C5-C6 116°; C8-C9-P10-C11 -124°, 0.00
3: C1-C2-C4-C5 82°; C2-C4-C5-C6 67°; C8-C9-P10-C11 -54°, 0.01
4: C1-C2-C4-C5 -76°; C2-C4-C5-C6 -68°; C8-C9-P10-C11 125°, 0.64
5: C1-C2-C4-C5 -165°; C2-C4-C5-C6 -67°; C8-C9-P10-C11 -54°, 0.77

**CC(=O)Nc1cccc(P(C)(C)=O)c1**

1: C1-C2-N4-C5 177°; C2-N4-C5-C6 3°; C8-C9-P10-C11 -55°, 0.00
2: C1-C2-N4-C5 -177°; C2-N4-C5-C6 178°; C8-C9-P10-C11 -125°, 0.14
3: C1-C2-N4-C5 -177°; C2-N4-C5-C6 -6°; C8-C9-P10-C11 -125°, 1.64

**CCc1cccc(P(C)(C)=O)c1**

1: C1-C2-C3-C4 96°; C6-C7-P8-C9 56°, 0.00
2: C1-C2-C3-C4 -89°; C6-C7-P8-C9 -126°, 0.20
3: C1-C2-C3-C4 177°; C6-C7-P8-C9 -127°, 0.89

**COc1cccc(P(C)(C)=O)c1**

1: C1-O2-C3-C4 180°; C6-C7-P8-C9 -55°, 0.00
2: C1-O2-C3-C4 0°; C6-C7-P8-C9 -126°, 0.91
3: C1-O2-C3-C4 0°; C6-C7-P8-C9 -55°, 1.01
4: C1-O2-C3-C4 -180°; C6-C7-P8-C9 -124°, 1.04

**CP(C)(=O)c1cccc(-c2ccc(Cl)cc2)c1**

1: C1-P2-C5-C6 -56°; C8-C9-C10-C11 37°, 0.00
2: C1-P2-C5-C6 124°; C8-C9-C10-C11 140°, 0.18

**CP(C)(=O)c1cccc(-c2cccs2)c1**

1: C1-P2-C5-C6 -55°; C8-C9-C10-C11 158°, 0.00
2: C1-P2-C5-C6 -123°; C8-C9-C10-C11 32°, 0.10
3: C1-P2-C5-C6 -128°; C8-C9-C10-C11 150°, 0.27
4: C1-P2-C5-C6 56°; C8-C9-C10-C11 24°, 0.37